Bond lengths and angles, computed (isolated molecules, atoms numbered as in the SMILES, hydrogens last):

**O=C(O)[C@@H](Br)Cc1ccc(Cl)cc1**

bond      length (Å)
O1=C2     1.201
C2-O3     1.342
C2-C4     1.512
C4-Br5    1.953
C4-C6     1.519
C6-C7     1.507
C7:C8     1.395
C8:C9     1.389
C9:C10    1.389
C10-Cl11  1.731
C10:C12   1.388
C12:C13   1.390
C13:C7    1.394

angle        value (degrees)
O1-C2-O3     123.8
O1-C2-C4     124.7
O3-C2-C4     111.5
C2-C4-Br5    105.8
C2-C4-C6     112.5
Br5-C4-C6    110.6
C4-C6-C7     110.3
C6-C7-C8     120.1
C6-C7-C13    121.2
C8-C7-C13    118.7
C7-C8-C9     121.2
C8-C9-C10    119.0
C9-C10-Cl11  119.4
C9-C10-C12   121.1

**O=C(O)C[C@@H](Br)CC(F)(F)F**

bond    length (Å)
O1=C2   1.202
C2-O3   1.346
C2-C4   1.506
C4-C5   1.518
C5-Br6  1.955
C5-C7   1.523
C7-C8   1.507
C8-F9   1.334
C8-F10  1.343
C8-F11  1.341

angle       value (degrees)
O1-C2-O3    122.8
O1-C2-C4    126.6
O3-C2-C4    110.5
C2-C4-C5    115.5
C4-C5-Br6   109.3
C4-C5-C7    117.5
Br6-C5-C7   107.7
C5-C7-C8    113.1
C7-C8-F9    110.9
C7-C8-F10   111.9
C7-C8-F11   112.6
F9-C8-F10   107.3
F9-C8-F11   107.1
F10-C8-F11  106.7